Calculated positions (Å), relaxed molecules. Atoms in no particular order

atom x y z
H1 2.904 -1.147 -0.492
C2 -0.194 1.001 -1.307
H3 -3.017 -1.609 1.320
C4 -1.881 -0.340 -0.088
O5 -1.059 -1.329 0.534
H6 -2.428 -0.712 -0.949
H7 1.386 -1.579 0.382
S8 1.868 0.746 0.508
H9 -0.804 1.294 0.722
C10 2.302 -0.993 0.401
C11 -2.229 -0.873 1.226
H12 -0.537 1.083 -2.332
C13 -1.243 1.016 -0.236
H14 2.889 -1.216 1.290
H15 -2.028 -0.272 2.104
H16 -2.016 1.746 -0.483
H17 1.839 0.831 -1.906
C18 1.114 0.840 -1.099
O19 3.133 1.511 0.407

Bonds of each atom but hydrogen, with their lengths:
C2: H12 1.084, C13 1.499, C18 1.334
C4: O5 1.429, H6 1.086, C11 1.460, C13 1.506
O5: C4 1.429, C11 1.434
S8: C10 1.796, C18 1.778, O19 1.482
C10: H1 1.088, H7 1.088, S8 1.796, H14 1.088
C11: H3 1.082, C4 1.460, O5 1.434, H15 1.083
C13: C2 1.499, C4 1.506, H9 1.090, H16 1.092
C18: C2 1.334, S8 1.778, H17 1.085
O19: S8 1.482

Double bonds: C2=C18, S8=O19

C18=C2 Z: S8 and C13 on the same side

SMILES: C[S@@](=O)/C=C\C[C@@H]1CO1

Atoms in the order of the SMILES: C10, S8, O19, C18, C2, C13, C4, C11, O5

atom x y z
B1 -1.528 0.928 -1.547
H2 2.081 -1.592 -0.464
O3 -1.907 2.169 -1.984
H4 1.466 0.202 2.526
C5 1.533 -0.895 0.170
H6 2.130 0.018 0.279
C7 0.211 -0.569 -0.453
H8 0.855 -1.258 3.337
H9 -0.486 -1.395 -0.549
H10 -0.166 -0.400 2.164
C11 -0.147 0.647 -0.885
H12 -1.240 2.839 -1.842
H13 0.575 1.452 -0.760
H14 -3.224 0.201 -2.117
O15 1.401 -1.548 1.418
C16 0.857 -0.701 2.406
O17 -2.411 -0.095 -1.701

Bonds of each atom but hydrogen, with their lengths:
B1: O3 1.369, C11 1.557, O17 1.360
O3: B1 1.369, H12 0.956
C5: H2 1.090, H6 1.096, C7 1.497, O15 1.415
C7: C5 1.497, H9 1.085, C11 1.339
C11: B1 1.557, C7 1.339, H13 1.089
O15: C5 1.415, C16 1.410
C16: H4 1.096, H8 1.085, H10 1.093, O15 1.410
O17: B1 1.360, H14 0.960

Double bond: C7=C11

C7=C11 E: C5 and B1 on opposite sides

SMILES: COC/C=C/B(O)O

Atoms in the order of the SMILES: C16, O15, C5, C7, C11, B1, O17, O3